# Proton affinities (calculated, gas phase, 298.15 K, ±0.02 eV)

## CC(=O)NN1CCC(C#N)CC1

ion formed	atom	proton affinity (eV)
CC(=O)N[NH+]1CCC(C#N)CC1	N	9.554
CC(=O)NN1CCC(C#[NH+])CC1	N	8.585

## CC(=O)NN1CCC(C(=O)O)CC1

ion formed	atom	proton affinity (eV)
CC(=O)N[NH+]1CCC(C(=O)O)CC1	N	9.800
CC(=[OH+])NN1CCC(C(=O)O)CC1	O	9.512